Calculated enthalpies of homolysis (gas phase, 298.15 K, from a machine-learned potential, ±2 kJ/mol)

C=CC(CF)OC=N:

| bond | radicals formed | enthalpy of homolysis (kJ/mol) |
| --- | --- | --- |
| C-C | [CH]=C (vinyl radical) + N=CO[CH]CF | 409 |
| C-C | C=C[CH]OC=N + [CH2]F | 314 |
| C-F | [CH2]C(C=C)OC=N + [F] (fluorine atom) | 471 |
| C-O | C=C[CH]CF + N=C[O] | 280 |
| C-O | C=CC([O])CF + [CH]=N | 415 |
| C-H | [CH]=CC(CF)OC=N + [H] (hydrogen atom) | 468 |
| C-H | C=[C]C(CF)OC=N + [H] (hydrogen atom) | 458 |
| C-H | C=C[C](CF)OC=N + [H] (hydrogen atom) | 358 |
| C-H | C=CC([CH]F)OC=N + [H] (hydrogen atom) | 418 |
| C-H | C=CC(CF)O[C]=N + [H] (hydrogen atom) | 423 |
| N-H | C=CC(CF)OC=[N] + [H] (hydrogen atom) | 414 |

FC1CCCc2scc(Br)c2CC1:

| bond | radicals formed | enthalpy of homolysis (kJ/mol) |
| --- | --- | --- |
| C-F | [F] (fluorine atom) + Brc1csc2c1CC[CH]CCC2 | 469 |
| C-Br | FC1CCCc2sc[c]c2CC1 + [Br] (bromine atom) | 354 |
| C-H | F[C]1CCCc2scc(Br)c2CC1 + [H] (hydrogen atom) | 398 |
| C-H | FC1[CH]CCc2scc(Br)c2CC1 + [H] (hydrogen atom) | 407 |
| C-H | FC1C[CH]Cc2scc(Br)c2CC1 + [H] (hydrogen atom) | 411 |
| C-H | FC1CC[CH]c2scc(Br)c2CC1 + [H] (hydrogen atom) | 371 |
| C-H | FC1CCCc2s[c]c(Br)c2CC1 + [H] (hydrogen atom) | 498 |
| C-H | FC1C[CH]c2c(Br)csc2CCC1 + [H] (hydrogen atom) | 372 |
| C-H | FC1[CH]Cc2c(Br)csc2CCC1 + [H] (hydrogen atom) | 413 |

N=C(Cc1ccccc1)CC(F)(F)F:

| bond | radicals formed | enthalpy of homolysis (kJ/mol) |
| --- | --- | --- |
| C-C | N=[C]CC(F)(F)F + [CH2]c1ccccc1 (benzyl radical) | 326 |
| C-C | [CH2]C(=N)CC(F)(F)F + [c]1ccccc1 (phenyl radical) | 394 |
| C-C | N=[C]Cc1ccccc1 + [CH2]C(F)(F)F | 381 |
| C-C | [CH2]C(=N)Cc1ccccc1 + F[C](F)F | 380 |
| C-F | N=C(C[C](F)F)Cc1ccccc1 + [F] (fluorine atom) | 533 |
| N-H | [N]=C(Cc1ccccc1)CC(F)(F)F + [H] (hydrogen atom) | 382 |
| C-H | N=C([CH]c1ccccc1)CC(F)(F)F + [H] (hydrogen atom) | 358 |
| C-H | N=C(Cc1[c]cccc1)CC(F)(F)F + [H] (hydrogen atom) | 473 |
| C-H | N=C(Cc1c[c]ccc1)CC(F)(F)F + [H] (hydrogen atom) | 472 |
| C-H | N=C(Cc1cc[c]cc1)CC(F)(F)F + [H] (hydrogen atom) | 473 |
| C-H | N=C([CH]C(F)(F)F)Cc1ccccc1 + [H] (hydrogen atom) | 396 |

CC(=O)OCN(C)C(=O)CCO:

| bond | radicals formed | enthalpy of homolysis (kJ/mol) |
| --- | --- | --- |
| C-C | [CH3] (methyl radical) + CN(CO[C]=O)C(=O)CCO | 397 |
| C-O | C[C]=O (acetyl radical) + CN(C[O])C(=O)CCO | 416 |
| C-O | CC([O])=O + [CH2]N(C)C(=O)CCO | 349 |
| C-N | [CH2]OC(C)=O + C[N]C(=O)CCO | 389 |
| C-N | CC(=O)OC[N]C(=O)CCO + [CH3] (methyl radical) | 386 |
| C-N | C[N]COC(C)=O + O=[C]CCO | 393 |
| C-C | CC(=O)OCN(C)[C]=O + [CH2]CO | 378 |
| C-C | [CH2]C(=O)N(C)COC(C)=O + [CH2]O | 365 |
| C-O | [CH2]CC(=O)N(C)COC(C)=O + [OH] (hydroxyl radical) | 410 |
| C-H | [CH2]C(=O)OCN(C)C(=O)CCO + [H] (hydrogen atom) | 413 |
| C-H | CC(=O)O[CH]N(C)C(=O)CCO + [H] (hydrogen atom) | 410 |
| C-H | [CH2]N(COC(C)=O)C(=O)CCO + [H] (hydrogen atom) | 398 |
| C-H | CC(=O)OCN(C)C(=O)[CH]CO + [H] (hydrogen atom) | 405 |
| C-H | CC(=O)OCN(C)C(=O)C[CH]O + [H] (hydrogen atom) | 400 |
| O-H | CC(=O)OCN(C)C(=O)CC[O] + [H] (hydrogen atom) | 453 |

C=CCC(N)Cc1ccccc1:

| bond | radicals formed | enthalpy of homolysis (kJ/mol) |
| --- | --- | --- |
| C-C | [CH]=C (vinyl radical) + [CH2]C(N)Cc1ccccc1 | 427 |
| C-C | [CH2]C=C (allyl radical) + N[CH]Cc1ccccc1 | 291 |
| C-N | C=CC[CH]Cc1ccccc1 + [NH2] (amino radical) | 369 |
| C-C | C=CC[CH]N + [CH2]c1ccccc1 (benzyl radical) | 301 |
| C-C | [CH2]C(N)CC=C + [c]1ccccc1 (phenyl radical) | 441 |
| C-H | [CH]=CCC(N)Cc1ccccc1 + [H] (hydrogen atom) | 468 |
| C-H | C=[C]CC(N)Cc1ccccc1 + [H] (hydrogen atom) | 452 |
| C-H | C=C[CH]C(N)Cc1ccccc1 + [H] (hydrogen atom) | 362 |
| C-H | C=CC[C](N)Cc1ccccc1 + [H] (hydrogen atom) | 382 |
| N-H | C=CCC([NH])Cc1ccccc1 + [H] (hydrogen atom) | 425 |
| C-H | C=CCC(N)[CH]c1ccccc1 + [H] (hydrogen atom) | 379 |
| C-H | C=CCC(N)Cc1[c]cccc1 + [H] (hydrogen atom) | 473 |
| C-H | C=CCC(N)Cc1c[c]ccc1 + [H] (hydrogen atom) | 476 |
| C-H | C=CCC(N)Cc1cc[c]cc1 + [H] (hydrogen atom) | 472 |

COC(=O)c1ccc(O)nn1:

| bond | radicals formed | enthalpy of homolysis (kJ/mol) |
| --- | --- | --- |
| C-O | [CH3] (methyl radical) + [O]C(=O)c1ccc(O)nn1 | 371 |
| C-O | C[O] (methoxy radical) + O=[C]c1ccc(O)nn1 | 422 |
| C-C | CO[C]=O + Oc1cc[c]nn1 | 428 |
| C-O | COC(=O)c1cc[c]nn1 + [OH] (hydroxyl radical) | 489 |
| C-H | [CH2]OC(=O)c1ccc(O)nn1 + [H] (hydrogen atom) | 416 |
| C-H | COC(=O)c1[c]cc(O)nn1 + [H] (hydrogen atom) | 477 |
| C-H | COC(=O)c1c[c]c(O)nn1 + [H] (hydrogen atom) | 475 |
| O-H | COC(=O)c1ccc([O])nn1 + [H] (hydrogen atom) | 423 |